Conformers of C[C@H](CP(C)C)OC(=O)Cc1ccco1 (calculated, gas phase, atoms numbered as in the SMILES, hydrogens last, machine-learned potential, ±0.4 kJ/mol):

conformer	shape	ΔE (kJ/mol)
1	C1-C2-C3-P4 -177°; C2-C3-P4-C5 -163°; C1-C2-O7-C8 -81°; C2-O7-C8-O9 0°; O7-C8-C10-C11 -40°	0.00
2	C1-C2-C3-P4 -62°; C2-C3-P4-C5 -87°; C1-C2-O7-C8 -80°; C2-O7-C8-O9 -4°; O7-C8-C10-C11 -66°	1.90
3	C1-C2-C3-P4 -63°; C2-C3-P4-C5 -92°; C1-C2-O7-C8 -80°; C2-O7-C8-O9 -3°; O7-C8-C10-C11 -52°	2.10
4	C1-C2-C3-P4 70°; C2-C3-P4-C5 178°; C1-C2-O7-C8 -84°; C2-O7-C8-O9 2°; O7-C8-C10-C11 45°	2.62
5	C1-C2-C3-P4 70°; C2-C3-P4-C5 176°; C1-C2-O7-C8 -155°; C2-O7-C8-O9 -2°; O7-C8-C10-C11 -90°	3.59